# Vibrations of COc1cc(OC(C)=O)cc(C(C)(C)C)c1, C13H18O3, calculated (gas phase, harmonic)

Harmonic vibrations (cm^-1): 14, 38, 52, 70, 82, 100, 131, 162, 218, 232, 236, 263, 271, 288, 292, 302, 325, 336, 348, 394, 415, 430, 516, 537, 550, 581, 599, 617, 634, 709, 724, 806, 838, 866, 889, 913, 941, 947, 956, 963, 990, 1014, 1039, 1052, 1054, 1070, 1102, 1137, 1180, 1183, 1222, 1243, 1246, 1252, 1273, 1286, 1328, 1376, 1400, 1402, 1408, 1430, 1468, 1481, 1487, 1488, 1488, 1490, 1493, 1502, 1506, 1512, 1513, 1520, 1528, 1639, 1668, 1820, 3022, 3029, 3030, 3034, 3066, 3091, 3104, 3105, 3111, 3112, 3116, 3118, 3142, 3159, 3183, 3205, 3221, 3235
Zero-point energy: 7.808 eV
Entropy at 298.15 K (vibrations below 60 cm^-1 counted as 60): 550.6 J/(mol K)
Rotational constants (GHz): 0.630, 0.368, 0.256